## Acidities of CCCSCS(C)(=O)=O, computed (gas phase, 298.15 K, machine-learned potential, ±0.02 eV)

ion formed: atom | deprotonation enthalpy (eV)
- CCCS[CH-]S(C)(=O)=O: C | 15.356
- [CH2-]S(=O)(=O)CSCCC: C | 15.726